Computed vibrations of C=CO[C@H](/C=C/[Si](C)(C)C)c1ccc(OC)cc1, C15H22O2Si (gas phase, harmonic)

Vibrational wavenumbers, cm⁻¹: 17, 26, 31, 55, 74, 81, 96, 126, 148, 154, 155, 172, 176, 179, 190, 199, 220, 228, 259, 262, 280, 298, 322, 346, 417, 435, 466, 538, 551, 600, 622, 649, 655, 676, 700, 700, 708, 722, 737, 748, 776, 798, 816, 823, 834, 847, 861, 866, 879, 891, 945, 980, 985, 990, 993, 1022, 1031, 1083, 1096, 1127, 1183, 1191, 1213, 1217, 1229, 1252, 1275, 1286, 1287, 1294, 1299, 1334, 1337, 1347, 1363, 1379, 1447, 1454, 1458, 1461, 1462, 1470, 1471, 1479, 1480, 1506, 1518, 1553, 1632, 1660, 1665, 1683, 2998, 3020, 3026, 3026, 3026, 3088, 3107, 3108, 3110, 3111, 3112, 3113, 3129, 3137, 3158, 3162, 3182, 3187, 3204, 3206, 3219, 3277
Zero-point energy: 875 kJ/mol
Entropy at 298.15 K (vibrations below 60 cm^-1 counted as 60): 635.3 J/(mol K)
Rotational constants (GHz): 0.538, 0.180, 0.151